# Conformers (calculated, gas phase, atoms numbered as in the SMILES, hydrogens last, ±0.4 kJ/mol)

## C=C[C@@]12CCCC[C@]1(C(F)(F)F)CCC2

{"conformer": "1", "shape": "C1-C2-C3-C4 106°; C7-C8-C9-F10 -59°; C2 on C3 axial; C15 on C3 equatorial; C9 on C8 equatorial; C13 on C8 axial", "energy_above_the_lowest_kj_per_mol": 0.0}
{"conformer": "2", "shape": "C1-C2-C3-C4 128°; C7-C8-C9-F10 -48°; C2 on C3 equatorial; C15 on C3 axial; C9 on C8 axial; C13 on C8 equatorial", "energy_above_the_lowest_kj_per_mol": 1.2}
{"conformer": "3", "shape": "C1-C2-C3-C4 1°; C7-C8-C9-F10 -170°; C2 on C3 equatorial; C15 on C3 axial; C9 on C8 axial; C13 on C8 equatorial", "energy_above_the_lowest_kj_per_mol": 2.4}
{"conformer": "4", "shape": "C1-C2-C3-C4 -86°; C7-C8-C9-F10 -63°; C2 on C3 axial; C15 on C3 equatorial; C9 on C8 equatorial; C13 on C8 axial", "energy_above_the_lowest_kj_per_mol": 14.5}
{"conformer": "5", "shape": "C1-C2-C3-C4 7°; C7-C8-C9-F10 66°", "energy_above_the_lowest_kj_per_mol": 18.3}

## C=C[C@@]12CCCC[C@@]1(NN)NC[C@@H](CN)C[C@H](NC(N)=O)C2

{"conformer": "1", "shape": "C1-C2-C3-C4 46°; C7-C8-N9-N10 42°; C8-N9-N10-H35 -37°; C12-C13-C14-N15 -166°; C13-C14-N15-H43 -166°; C2 on C3 axial; C22 on C3 equatorial; N9 on C8 axial; N11 on C8 equatorial; hydrogen bond N18-H···N15 2.24 Å", "energy_above_the_lowest_kj_per_mol": 0.0}
{"conformer": "2", "shape": "C1-C2-C3-C4 45°; C7-C8-N9-N10 42°; C8-N9-N10-H35 -37°; C12-C13-C14-N15 -174°; C13-C14-N15-H43 -84°; C2 on C3 axial; C22 on C3 equatorial; N9 on C8 axial; N11 on C8 equatorial; hydrogen bond N18-H···N15 2.30 Å", "energy_above_the_lowest_kj_per_mol": 2.8}
{"conformer": "3", "shape": "C1-C2-C3-C4 47°; C7-C8-N9-N10 48°; C8-N9-N10-H35 154°; C12-C13-C14-N15 -168°; C13-C14-N15-H43 62°; C2 on C3 axial; C22 on C3 equatorial; N9 on C8 axial; N11 on C8 equatorial", "energy_above_the_lowest_kj_per_mol": 10.0}
{"conformer": "4", "shape": "C1-C2-C3-C4 67°; C7-C8-N9-N10 62°; C8-N9-N10-H35 -89°; C12-C13-C14-N15 -61°; C13-C14-N15-H43 -72°; C2 on C3 axial; C22 on C3 equatorial; N9 on C8 axial; N11 on C8 equatorial", "energy_above_the_lowest_kj_per_mol": 10.4}
{"conformer": "5", "shape": "C1-C2-C3-C4 30°; C7-C8-N9-N10 43°; C8-N9-N10-H35 82°; C12-C13-C14-N15 70°; C13-C14-N15-H43 169°; C2 on C3 axial; C22 on C3 equatorial; N9 on C8 axial; N11 on C8 equatorial", "energy_above_the_lowest_kj_per_mol": 20.6}

## C=C[C@@]12CCCC[C@]1(NN)NC[C@@H](CN)C[C@H](NC(N)=O)C2

{"conformer": "1", "shape": "C1-C2-C3-C4 5°; C7-C8-N9-N10 -63°; C8-N9-N10-H35 172°; C12-C13-C14-N15 65°; C13-C14-N15-H43 -151°; C2 on C3 equatorial; C22 on C3 axial; N9 on C8 axial; N11 on C8 equatorial; hydrogen bond N11-H···N15 2.23 Å; hydrogen bond N15-H···O21 2.13 Å", "energy_above_the_lowest_kj_per_mol": 0.0}
{"conformer": "2", "shape": "C1-C2-C3-C4 14°; C7-C8-N9-N10 -70°; C8-N9-N10-H35 134°; C12-C13-C14-N15 -175°; C13-C14-N15-H43 49°; C2 on C3 equatorial; C22 on C3 axial; N9 on C8 axial; N11 on C8 equatorial; hydrogen bond N15-H···O21 2.20 Å", "energy_above_the_lowest_kj_per_mol": 4.9}
{"conformer": "3", "shape": "C1-C2-C3-C4 97°; C7-C8-N9-N10 -63°; C8-N9-N10-H35 -90°; C12-C13-C14-N15 -177°; C13-C14-N15-H43 -76°; hydrogen bond N15-H···O21 2.25 Å", "energy_above_the_lowest_kj_per_mol": 15.4}
{"conformer": "4", "shape": "C1-C2-C3-C4 -6°; C7-C8-N9-N10 -64°; C8-N9-N10-H35 156°; C12-C13-C14-N15 175°; C13-C14-N15-H43 53°; C2 on C3 equatorial; C22 on C3 axial; N9 on C8 axial; N11 on C8 equatorial", "energy_above_the_lowest_kj_per_mol": 16.8}
{"conformer": "5", "shape": "C1-C2-C3-C4 123°; C7-C8-N9-N10 -49°; C8-N9-N10-H35 -83°; C12-C13-C14-N15 -74°; C13-C14-N15-H43 66°; C2 on C3 axial; C22 on C3 equatorial; N9 on C8 equatorial; N11 on C8 axial", "energy_above_the_lowest_kj_per_mol": 20.7}

## C=C[C@@]12CCCC[C@]1(NN)NC[C@H](CN)C[C@@H](NC(N)=O)C2

{"conformer": "1", "shape": "C1-C2-C3-C4 43°; C7-C8-N9-N10 -52°; C8-N9-N10-H35 87°; C12-C13-C14-N15 63°; C13-C14-N15-H43 -173°; C2 on C3 equatorial; C22 on C3 axial; N9 on C8 axial; N11 on C8 equatorial; hydrogen bond N18-H···N11 2.25 Å", "energy_above_the_lowest_kj_per_mol": 0.0}
{"conformer": "2", "shape": "C1-C2-C3-C4 122°; C7-C8-N9-N10 -46°; C8-N9-N10-H35 92°; C12-C13-C14-N15 -62°; C13-C14-N15-H43 79°; C2 on C3 axial; C22 on C3 equatorial; N9 on C8 equatorial; N11 on C8 axial", "energy_above_the_lowest_kj_per_mol": 2.0}
{"conformer": "3", "shape": "C1-C2-C3-C4 11°; C7-C8-N9-N10 -54°; C8-N9-N10-H35 91°; C12-C13-C14-N15 60°; C13-C14-N15-H43 -68°; C2 on C3 axial; C22 on C3 equatorial; N9 on C8 equatorial; N11 on C8 axial", "energy_above_the_lowest_kj_per_mol": 9.7}
{"conformer": "4", "shape": "C1-C2-C3-C4 129°; C7-C8-N9-N10 38°; C8-N9-N10-H35 -79°; C12-C13-C14-N15 169°; C13-C14-N15-H43 172°; C2 on C3 axial; C22 on C3 equatorial; N9 on C8 equatorial; N11 on C8 axial", "energy_above_the_lowest_kj_per_mol": 15.4}
{"conformer": "5", "shape": "C1-C2-C3-C4 -108°; C7-C8-N9-N10 -45°; C8-N9-N10-H35 -79°; C12-C13-C14-N15 63°; C13-C14-N15-H43 56°; C2 on C3 equatorial; C22 on C3 axial; N9 on C8 axial; N11 on C8 equatorial", "energy_above_the_lowest_kj_per_mol": 19.6}

## C=C[C@@]12CCCC[C@]1(SC)CCN2

{"conformer": "1", "shape": "C1-C2-C3-C4 99°; C7-C8-S9-C10 -59°; C2 on C3 axial; N13 on C3 equatorial; S9 on C8 equatorial; C11 on C8 axial", "energy_above_the_lowest_kj_per_mol": 0.0}
{"conformer": "2", "shape": "C1-C2-C3-C4 6°; C7-C8-S9-C10 -56°; C2 on C3 equatorial; N13 on C3 axial; S9 on C8 axial; C11 on C8 equatorial", "energy_above_the_lowest_kj_per_mol": 2.6}
{"conformer": "3", "shape": "C1-C2-C3-C4 -1°; C7-C8-S9-C10 42°; C2 on C3 axial; N13 on C3 equatorial; S9 on C8 equatorial; C11 on C8 axial", "energy_above_the_lowest_kj_per_mol": 6.0}
{"conformer": "4", "shape": "C1-C2-C3-C4 98°; C7-C8-S9-C10 -174°; C2 on C3 axial; N13 on C3 equatorial; S9 on C8 equatorial; C11 on C8 axial", "energy_above_the_lowest_kj_per_mol": 7.4}
{"conformer": "5", "shape": "C1-C2-C3-C4 -2°; C7-C8-S9-C10 -155°; C2 on C3 equatorial; N13 on C3 axial; S9 on C8 axial; C11 on C8 equatorial", "energy_above_the_lowest_kj_per_mol": 8.2}

## C=C[C@@]12CCCC[C@@H]1CC[C@@H](OC(=O)c1cnsc1)C2

{"conformer": "1", "shape": "C1-C2-C3-C4 19°; C10-C11-O12-C13 -157°; C11-O12-C13-O14 1°; O12-C13-C15-C16 0°; C2 on C3 axial; C20 on C3 equatorial; C9 on C8 axial; C2 on C3 equatorial; C4 on C3 axial; C7 on C8 equatorial; O12 on C11 equatorial", "energy_above_the_lowest_kj_per_mol": 0.0}
{"conformer": "2", "shape": "C1-C2-C3-C4 20°; C10-C11-O12-C13 -84°; C11-O12-C13-O14 -2°; O12-C13-C15-C16 178°; C2 on C3 axial; C20 on C3 equatorial; C9 on C8 axial; C2 on C3 equatorial; C4 on C3 axial; C7 on C8 equatorial; O12 on C11 equatorial", "energy_above_the_lowest_kj_per_mol": 0.3}
{"conformer": "3", "shape": "C1-C2-C3-C4 -138°; C10-C11-O12-C13 -158°; C11-O12-C13-O14 1°; O12-C13-C15-C16 -180°; C2 on C3 axial; C20 on C3 equatorial; C9 on C8 axial; C2 on C3 equatorial; C4 on C3 axial; C7 on C8 equatorial; O12 on C11 equatorial", "energy_above_the_lowest_kj_per_mol": 0.9}
{"conformer": "4", "shape": "C1-C2-C3-C4 -100°; C10-C11-O12-C13 -159°; C11-O12-C13-O14 4°; O12-C13-C15-C16 7°; C2 on C3 equatorial; C20 on C3 axial; C9 on C8 equatorial; C2 on C3 axial; C4 on C3 equatorial; C7 on C8 axial; O12 on C11 axial", "energy_above_the_lowest_kj_per_mol": 1.8}
{"conformer": "5", "shape": "C1-C2-C3-C4 113°; C10-C11-O12-C13 -156°; C11-O12-C13-O14 0°; O12-C13-C15-C16 -180°; C2 on C3 axial; C20 on C3 equatorial; C9 on C8 axial; C2 on C3 equatorial; C4 on C3 axial; C7 on C8 equatorial; O12 on C11 equatorial", "energy_above_the_lowest_kj_per_mol": 3.9}